Calculated bond dissociation enthalpies (gas phase, 298.15 K, from a machine-learned potential, ±2 kJ/mol):

CC1CCN(CN)CC1

{"bond": "C-N", "radicals_formed": "CC1CC[N]CC1 + [CH2]N", "bond_dissociation_enthalpy_kj_per_mol": 322}
{"bond": "C-N", "radicals_formed": "[CH2]N1CCC(C)CC1 + amino radical ([NH2])", "bond_dissociation_enthalpy_kj_per_mol": 336}
{"bond": "C-C", "radicals_formed": "methyl radical ([CH3]) + NCN1CC[CH]CC1", "bond_dissociation_enthalpy_kj_per_mol": 375}
{"bond": "C-H", "radicals_formed": "CC1C[CH]N(CN)CC1 + hydrogen atom ([H])", "bond_dissociation_enthalpy_kj_per_mol": 383}
{"bond": "C-H", "radicals_formed": "CC1CCN([CH]N)CC1 + hydrogen atom ([H])", "bond_dissociation_enthalpy_kj_per_mol": 393}
{"bond": "C-H", "radicals_formed": "C[C]1CCN(CN)CC1 + hydrogen atom ([H])", "bond_dissociation_enthalpy_kj_per_mol": 408}
{"bond": "C-H", "radicals_formed": "CC1[CH]CN(CN)CC1 + hydrogen atom ([H])", "bond_dissociation_enthalpy_kj_per_mol": 421}
{"bond": "N-H", "radicals_formed": "CC1CCN(C[NH])CC1 + hydrogen atom ([H])", "bond_dissociation_enthalpy_kj_per_mol": 423}
{"bond": "C-H", "radicals_formed": "[CH2]C1CCN(CN)CC1 + hydrogen atom ([H])", "bond_dissociation_enthalpy_kj_per_mol": 427}

NCC(N)C(=O)NCF

{"bond": "C-C", "radicals_formed": "[CH2]N + N[CH]C(=O)NCF", "bond_dissociation_enthalpy_kj_per_mol": 284}
{"bond": "C-H", "radicals_formed": "NC[C](N)C(=O)NCF + hydrogen atom ([H])", "bond_dissociation_enthalpy_kj_per_mol": 344}
{"bond": "C-C", "radicals_formed": "N[CH]CN + O=[C]NCF", "bond_dissociation_enthalpy_kj_per_mol": 351}
{"bond": "C-N", "radicals_formed": "NC[CH]C(=O)NCF + amino radical ([NH2])", "bond_dissociation_enthalpy_kj_per_mol": 352}
{"bond": "C-N", "radicals_formed": "amino radical ([NH2]) + [CH2]C(N)C(=O)NCF", "bond_dissociation_enthalpy_kj_per_mol": 370}
{"bond": "C-H", "radicals_formed": "N[CH]C(N)C(=O)NCF + hydrogen atom ([H])", "bond_dissociation_enthalpy_kj_per_mol": 385}
{"bond": "C-H", "radicals_formed": "NCC(N)C(=O)N[CH]F + hydrogen atom ([H])", "bond_dissociation_enthalpy_kj_per_mol": 408}
{"bond": "C-N", "radicals_formed": "NCC(N)[C]=O + [NH]CF", "bond_dissociation_enthalpy_kj_per_mol": 409}
{"bond": "N-H", "radicals_formed": "[NH]CC(N)C(=O)NCF + hydrogen atom ([H])", "bond_dissociation_enthalpy_kj_per_mol": 419}
{"bond": "N-H", "radicals_formed": "[NH]C(CN)C(=O)NCF + hydrogen atom ([H])", "bond_dissociation_enthalpy_kj_per_mol": 422}
{"bond": "C-N", "radicals_formed": "[NH]C(=O)C(N)CN + [CH2]F", "bond_dissociation_enthalpy_kj_per_mol": 435}
{"bond": "C-F", "radicals_formed": "[CH2]NC(=O)C(N)CN + fluorine atom ([F])", "bond_dissociation_enthalpy_kj_per_mol": 451}
{"bond": "N-H", "radicals_formed": "NCC(N)C(=O)[N]CF + hydrogen atom ([H])", "bond_dissociation_enthalpy_kj_per_mol": 472}

C#CCC1CCC(S)C1

{"bond": "C-S", "radicals_formed": "C#CCC1C[CH]CC1 + sulfanyl radical ([SH])", "bond_dissociation_enthalpy_kj_per_mol": 301}
{"bond": "C-C", "radicals_formed": "C#C[CH2] + SC1C[CH]CC1", "bond_dissociation_enthalpy_kj_per_mol": 317}
{"bond": "S-H", "radicals_formed": "C#CCC1CCC([S])C1 + hydrogen atom ([H])", "bond_dissociation_enthalpy_kj_per_mol": 365}
{"bond": "C-H", "radicals_formed": "C#C[CH]C1CCC(S)C1 + hydrogen atom ([H])", "bond_dissociation_enthalpy_kj_per_mol": 374}
{"bond": "C-H", "radicals_formed": "C#CCC1CC[C](S)C1 + hydrogen atom ([H])", "bond_dissociation_enthalpy_kj_per_mol": 381}
{"bond": "C-H", "radicals_formed": "C#CCC1[CH]C(S)CC1 + hydrogen atom ([H])", "bond_dissociation_enthalpy_kj_per_mol": 399}
{"bond": "C-H", "radicals_formed": "C#CC[C]1CCC(S)C1 + hydrogen atom ([H])", "bond_dissociation_enthalpy_kj_per_mol": 401}
{"bond": "C-H", "radicals_formed": "C#CCC1C[CH]C(S)C1 + hydrogen atom ([H])", "bond_dissociation_enthalpy_kj_per_mol": 402}
{"bond": "C-H", "radicals_formed": "C#CCC1[CH]CC(S)C1 + hydrogen atom ([H])", "bond_dissociation_enthalpy_kj_per_mol": 406}
{"bond": "C-C", "radicals_formed": "[C]#C + [CH2]C1CCC(S)C1", "bond_dissociation_enthalpy_kj_per_mol": 526}
{"bond": "C-H", "radicals_formed": "[C]#CCC1CCC(S)C1 + hydrogen atom ([H])", "bond_dissociation_enthalpy_kj_per_mol": 557}